Vibrations (computed, isolated molecules, harmonic)

C=C/C=C(\C(N)=O)N(C)C, C7H12N2O

Frequencies (harmonic, cm-1): 48, 104, 121, 159, 183, 206, 239, 245, 274, 324, 353, 361, 396, 428, 514, 570, 583, 647, 678, 772, 804, 898, 920, 930, 988, 1032, 1077, 1093, 1120, 1131, 1183, 1213, 1254, 1310, 1318, 1335, 1412, 1446, 1461, 1474, 1493, 1506, 1512, 1528, 1593, 1635, 1682, 1753, 2975, 2992, 3087, 3091, 3136, 3143, 3144, 3173, 3213, 3243, 3600, 3747
Zero-point energy: 489.6 kJ/mol
Entropy at 298.15 K (vibrations below 60 cm^-1 counted as 60): 430.8 J/(mol K)
Rotational constants (GHz): 1.649, 1.066, 0.718

CP(C)/C=N/C(=O)CS, C5H10NOPS

Frequencies (harmonic, cm-1): 23, 46, 89, 104, 126, 164, 185, 207, 220, 248, 263, 302, 347, 452, 570, 669, 685, 739, 745, 772, 832, 833, 876, 909, 924, 972, 986, 1012, 1166, 1258, 1273, 1319, 1330, 1353, 1456, 1462, 1464, 1477, 1479, 1624, 1762, 2709, 3024, 3036, 3041, 3086, 3127, 3131, 3134, 3146, 3160
Zero-point energy: 378.7 kJ/mol
Entropy at 298.15 K (vibrations below 60 cm^-1 counted as 60): 459.2 J/(mol K)
Rotational constants (GHz): 1.792, 0.596, 0.522

CP(C)/C=N\C(=O)CS, C5H10NOPS

Frequencies (harmonic, cm-1): 43, 56, 56, 113, 135, 180, 193, 210, 222, 238, 270, 330, 419, 445, 617, 683, 687, 711, 730, 784, 818, 833, 848, 881, 910, 951, 977, 1033, 1152, 1255, 1272, 1315, 1330, 1361, 1457, 1467, 1470, 1478, 1485, 1660, 1749, 2699, 3029, 3032, 3057, 3088, 3117, 3118, 3130, 3148, 3161
Zero-point energy: 379.2 kJ/mol
Entropy at 298.15 K (vibrations below 60 cm^-1 counted as 60): 456.5 J/(mol K)
Rotational constants (GHz): 1.784, 0.763, 0.634

C/C=N\CCOC, C5H11NO

Frequencies (harmonic, cm-1): 52, 84, 86, 115, 228, 233, 301, 374, 425, 575, 589, 838, 860, 890, 927, 1058, 1070, 1083, 1116, 1152, 1175, 1190, 1228, 1264, 1300, 1374, 1401, 1418, 1429, 1478, 1480, 1482, 1500, 1508, 1521, 1524, 1724, 2985, 2995, 3024, 3041, 3046, 3051, 3087, 3091, 3104, 3140, 3177
Zero-point energy: 417.4 kJ/mol
Entropy at 298.15 K (vibrations below 60 cm^-1 counted as 60): 385.8 J/(mol K)
Rotational constants (GHz): 4.102, 1.727, 1.389

CC(C)[C@@H]1C[C@H]1/C=C/CC(=O)O, C10H16O2

Frequencies (harmonic, cm-1): 24, 30, 54, 72, 98, 140, 175, 230, 235, 254, 274, 298, 341, 397, 430, 460, 489, 521, 545, 638, 666, 775, 810, 856, 896, 913, 921, 931, 947, 959, 983, 985, 1006, 1054, 1073, 1109, 1112, 1148, 1159, 1191, 1198, 1220, 1231, 1243, 1276, 1299, 1322, 1330, 1351, 1382, 1403, 1419, 1420, 1450, 1460, 1493, 1498, 1502, 1510, 1519, 1729, 1821, 3011, 3027, 3029, 3030, 3099, 3103, 3104, 3112, 3114, 3121, 3129, 3136, 3154, 3171, 3226, 3772
Zero-point energy: 637.7 kJ/mol
Entropy at 298.15 K (vibrations below 60 cm^-1 counted as 60): 487.8 J/(mol K)
Rotational constants (GHz): 2.042, 0.312, 0.285